# Conformers, calculated (gas phase, atoms numbered as in the SMILES, hydrogens last, from a machine-learned potential, ±0.4 kJ/mol)

## O=C[C@@H](O)[C@@H](CO)c1ccn[nH]1

conformer: shape | ΔE (kJ/mol)
1: O1-C2-C3-O4 7°; C2-C3-O4-H15 -8°; C2-C3-C5-C6 -62°; C3-C5-C6-O7 66°; C5-C6-O7-H19 -157°; hydrogen bond O4-H···O1 2.01 Å; hydrogen bond N12-H···O7 2.10 Å | 0.0
2: O1-C2-C3-O4 6°; C2-C3-O4-H15 -12°; C2-C3-C5-C6 175°; C3-C5-C6-O7 -62°; C5-C6-O7-H19 171°; hydrogen bond O4-H···O1 2.03 Å; hydrogen bond N12-H···O4 2.28 Å | 3.2
3: O1-C2-C3-O4 7°; C2-C3-O4-H15 -15°; C2-C3-C5-C6 175°; C3-C5-C6-O7 -173°; C5-C6-O7-H19 -59°; hydrogen bond O4-H···O1 2.03 Å; hydrogen bond N12-H···O4 2.26 Å | 3.6
4: O1-C2-C3-O4 165°; C2-C3-O4-H15 176°; C2-C3-C5-C6 51°; C3-C5-C6-O7 52°; C5-C6-O7-H19 -84°; hydrogen bond O7-H···O1 2.21 Å; hydrogen bond N12-H···O7 2.23 Å | 5.1
5: O1-C2-C3-O4 -166°; C2-C3-O4-H15 73°; C2-C3-C5-C6 -43°; C3-C5-C6-O7 -43°; C5-C6-O7-H19 176°; hydrogen bond O4-H···O7 2.03 Å; hydrogen bond N12-H···O1 2.04 Å | 6.5

## O=C[C@@H](O)C[C@@H]1CCC[C@H](C#Cc2ccccc2)C1

1: O1-C2-C3-O4 9°; C2-C3-O4-H22 -11°; C2-C3-C5-C6 -74°; C3-C5-C6-C7 -172°; C5 on C6 equatorial; C11 on C10 equatorial; hydrogen bond O4-H···O1 2.07 Å | 0.0
2: O1-C2-C3-O4 0°; C2-C3-O4-H22 -2°; C2-C3-C5-C6 161°; C3-C5-C6-C7 -174°; C5 on C6 equatorial; C11 on C10 equatorial; hydrogen bond O4-H···O1 2.03 Å | 0.7
3: O1-C2-C3-O4 1°; C2-C3-O4-H22 -6°; C2-C3-C5-C6 -49°; C3-C5-C6-C7 -64°; C5 on C6 equatorial; C11 on C10 equatorial; hydrogen bond O4-H···O1 2.07 Å | 2.7
4: O1-C2-C3-O4 -2°; C2-C3-O4-H22 0°; C2-C3-C5-C6 64°; C3-C5-C6-C7 -178°; C5 on C6 equatorial; C11 on C10 equatorial; hydrogen bond O4-H···O1 2.04 Å | 3.3
5: O1-C2-C3-O4 -3°; C2-C3-O4-H22 0°; C2-C3-C5-C6 63°; C3-C5-C6-C7 -180°; C5 on C6 equatorial; C11 on C10 equatorial; hydrogen bond O4-H···O1 2.04 Å | 3.3

## O=C[C@@H](O)C[C@H]1CCC[C@@H](C#Cc2ccccc2)C1

1: O1-C2-C3-O4 1°; C2-C3-O4-H22 -5°; C2-C3-C5-C6 -179°; C3-C5-C6-C7 176°; C5 on C6 equatorial; C11 on C10 equatorial; hydrogen bond O4-H···O1 2.05 Å | 0.0
2: O1-C2-C3-O4 8°; C2-C3-O4-H22 -11°; C2-C3-C5-C6 -74°; C3-C5-C6-C7 64°; C5 on C6 equatorial; C11 on C10 equatorial; hydrogen bond O4-H···O1 2.07 Å | 4.6
3: O1-C2-C3-O4 3°; C2-C3-O4-H22 -8°; C2-C3-C5-C6 -63°; C3-C5-C6-C7 153°; C5 on C6 equatorial; C11 on C10 equatorial; hydrogen bond O4-H···O1 2.05 Å | 7.5
4: O1-C2-C3-O4 1°; C2-C3-O4-H22 -6°; C2-C3-C5-C6 -50°; C3-C5-C6-C7 172°; C5 on C6 equatorial; C11 on C10 equatorial; hydrogen bond O4-H···O1 2.06 Å | 7.9
5: O1-C2-C3-O4 -3°; C2-C3-O4-H22 1°; C2-C3-C5-C6 63°; C3-C5-C6-C7 60°; C5 on C6 equatorial; C11 on C10 equatorial; hydrogen bond O4-H···O1 2.04 Å | 8.1

## O=C[C@@H](O)CCCOc1cccc(C(=O)Oc2ccsc2)c1

1: O1-C2-C3-O4 1°; C2-C3-O4-H25 -4°; C2-C3-C5-C6 -175°; C3-C5-C6-C7 -54°; C5-C6-C7-O8 -56°; hydrogen bond O4-H···O1 2.05 Å | 0.0
2: O1-C2-C3-O4 4°; C2-C3-O4-H25 -11°; C2-C3-C5-C6 167°; C3-C5-C6-C7 73°; C5-C6-C7-O8 -166°; hydrogen bond O4-H···O1 2.05 Å | 5.8
3: O1-C2-C3-O4 2°; C2-C3-O4-H25 -4°; C2-C3-C5-C6 92°; C3-C5-C6-C7 -66°; C5-C6-C7-O8 75°; hydrogen bond O4-H···O1 2.00 Å | 11.1
4: O1-C2-C3-O4 0°; C2-C3-O4-H25 -3°; C2-C3-C5-C6 163°; C3-C5-C6-C7 48°; C5-C6-C7-O8 -81°; hydrogen bond O4-H···O1 2.03 Å | 11.4
5: O1-C2-C3-O4 0°; C2-C3-O4-H25 -3°; C2-C3-C5-C6 69°; C3-C5-C6-C7 174°; C5-C6-C7-O8 -179°; hydrogen bond O4-H···O1 2.03 Å | 14.3

## O=C[C@@H](OCCF)C(=O)c1cnnnc1

1: O1-C2-C3-O4 -11°; C2-C3-O4-C5 -93°; C3-O4-C5-C6 67°; O4-C5-C6-F7 -75°; C2-C3-C8-O9 88° | 0.0
2: O1-C2-C3-O4 5°; C2-C3-O4-C5 -72°; C3-O4-C5-C6 -98°; O4-C5-C6-F7 66°; C2-C3-C8-O9 8° | 2.3
3: O1-C2-C3-O4 -3°; C2-C3-O4-C5 -75°; C3-O4-C5-C6 -172°; O4-C5-C6-F7 70°; C2-C3-C8-O9 80° | 2.8
4: O1-C2-C3-O4 122°; C2-C3-O4-C5 -76°; C3-O4-C5-C6 -97°; O4-C5-C6-F7 66°; C2-C3-C8-O9 11° | 4.9
5: O1-C2-C3-O4 -1°; C2-C3-O4-C5 64°; C3-O4-C5-C6 155°; O4-C5-C6-F7 -70°; C2-C3-C8-O9 2° | 6.5

## O=C[C@@](OCOC(F)(F)F)(OC(F)(F)F)[C@@H]1C[C@H]2C[C@H]21

1: O1-C2-C3-O4 -161°; C2-C3-O4-C5 -173°; C3-O4-C5-O6 84°; O4-C5-O6-C7 83°; C5-O6-C7-F8 -59° | 0.0
2: O1-C2-C3-O4 31°; C2-C3-O4-C5 -74°; C3-O4-C5-O6 -83°; O4-C5-O6-C7 -83°; C5-O6-C7-F8 180° | 9.1
3: O1-C2-C3-O4 130°; C2-C3-O4-C5 -178°; C3-O4-C5-O6 80°; O4-C5-O6-C7 78°; C5-O6-C7-F8 -64° | 9.8
4: O1-C2-C3-O4 10°; C2-C3-O4-C5 61°; C3-O4-C5-O6 99°; O4-C5-O6-C7 -178°; C5-O6-C7-F8 -179° | 12.4
5: O1-C2-C3-O4 32°; C2-C3-O4-C5 -74°; C3-O4-C5-O6 -79°; O4-C5-O6-C7 -80°; C5-O6-C7-F8 -177° | 12.6